# Conformers, calculated (isolated molecules, atoms numbered as in the SMILES, hydrogens last, ±0.004 eV)

## C#CCC(=O)/C=C/CBr

conformer: shape | relative energy (eV)
- 1: C2-C3-C4-O5 115°; C3-C4-C6-C7 -1°; C6-C7-C8-Br9 116° | 0.000
- 2: C2-C3-C4-O5 -132°; C3-C4-C6-C7 176°; C6-C7-C8-Br9 115° | 0.004
- 3: C2-C3-C4-O5 -118°; C3-C4-C6-C7 4°; C6-C7-C8-Br9 117° | 0.009
- 4: C2-C3-C4-O5 133°; C3-C4-C6-C7 178°; C6-C7-C8-Br9 113° | 0.010
- 5: C2-C3-C4-O5 -1°; C3-C4-C6-C7 3°; C6-C7-C8-Br9 117° | 0.051

16
C#CCC(=O)/C=C/CBr conformer 1, 0.000 eV
C -0.092 2.246 -1.938
C 0.273 1.099 -1.886
C 0.695 -0.298 -1.816
C -0.333 -1.187 -1.119
O -0.905 -2.059 -1.738
C -0.601 -0.995 0.321
C 0.011 -0.087 1.088
C -0.277 0.066 2.534
Br 1.321 -0.379 3.568
H -0.409 3.257 -1.995
H 1.648 -0.367 -1.287
H 0.829 -0.701 -2.817
H -1.339 -1.671 0.734
H 0.748 0.588 0.671
H -1.059 -0.604 2.875
H -0.509 1.091 2.804

16
C#CCC(=O)/C=C/CBr conformer 2, 0.004 eV
C 1.679 1.967 -2.056
C 1.942 1.076 -1.290
C 2.225 0.005 -0.339
C 1.123 -0.161 0.702
O 1.396 -0.248 1.879
C -0.267 -0.249 0.191
C -1.289 -0.467 1.023
C -2.696 -0.559 0.570
Br -3.376 -2.363 0.896
H 1.462 2.756 -2.734
H 3.158 0.185 0.189
H 2.316 -0.942 -0.877
H -0.426 -0.134 -0.874
H -1.089 -0.581 2.082
H -3.355 0.094 1.133
H -2.804 -0.380 -0.494

16
C#CCC(=O)/C=C/CBr conformer 3, 0.009 eV
C -1.938 0.585 2.030
C -1.317 -0.374 1.649
C -0.574 -1.529 1.155
C -0.504 -1.578 -0.371
O -0.997 -2.508 -0.973
C 0.190 -0.500 -1.104
C 0.843 0.513 -0.524
C 1.556 1.554 -1.301
Br 0.734 3.296 -0.973
H -2.487 1.429 2.367
H -1.050 -2.453 1.474
H 0.441 -1.513 1.558
H 0.153 -0.596 -2.182
H 0.860 0.619 0.553
H 2.589 1.670 -0.988
H 1.502 1.384 -2.370

16
C#CCC(=O)/C=C/CBr conformer 4, 0.010 eV
C -0.362 -0.361 3.177
C -1.071 -0.528 2.218
C -1.889 -0.737 1.027
C -1.055 -0.841 -0.245
O -1.257 -1.729 -1.044
C -0.028 0.210 -0.454
C 0.779 0.177 -1.519
C 1.811 1.206 -1.782
Br 3.588 0.406 -1.626
H 0.257 -0.224 4.028
H -2.577 0.104 0.905
H -2.481 -1.646 1.112
H 0.056 0.993 0.288
H 0.685 -0.641 -2.223
H 1.781 2.020 -1.065
H 1.765 1.590 -2.795

## C#CCC(=O)/C=C\CC(=O)O

- 1: C2-C3-C4-O5 137°; C3-C4-C6-C7 158°; C6-C7-C8-C9 94°; C7-C8-C9-O10 102°; C8-C9-O11-H19 0°; hydrogen bond O11-H···O5 1.78 Å | 0.000
- 2: C2-C3-C4-O5 132°; C3-C4-C6-C7 -179°; C6-C7-C8-C9 -178°; C7-C8-C9-O10 -2°; C8-C9-O11-H19 180° | 0.002
- 3: C2-C3-C4-O5 -130°; C3-C4-C6-C7 154°; C6-C7-C8-C9 93°; C7-C8-C9-O10 102°; C8-C9-O11-H19 0°; hydrogen bond O11-H···O5 1.79 Å | 0.006
- 4: C2-C3-C4-O5 4°; C3-C4-C6-C7 154°; C6-C7-C8-C9 94°; C7-C8-C9-O10 102°; C8-C9-O11-H19 -1°; hydrogen bond O11-H···O5 1.79 Å | 0.036
- 5: C2-C3-C4-O5 132°; C3-C4-C6-C7 -175°; C6-C7-C8-C9 66°; C7-C8-C9-O10 15°; C8-C9-O11-H19 -179° | 0.046

19
C#CCC(=O)/C=C\CC(=O)O conformer 1, 0.000 eV
C -3.268 1.917 0.578
C -2.390 1.809 -0.239
C -1.318 1.648 -1.216
C -0.296 0.598 -0.813
O 0.117 -0.188 -1.652
C 0.180 0.624 0.579
C 0.720 -0.423 1.221
C 0.929 -1.807 0.684
C 2.338 -1.958 0.112
O 3.225 -2.514 0.697
O 2.518 -1.406 -1.092
H -4.049 2.015 1.291
H -0.778 2.593 -1.326
H -1.709 1.375 -2.193
H 0.024 1.549 1.119
H 1.032 -0.268 2.246
H 0.202 -2.033 -0.095
H 0.840 -2.528 1.491
H 1.682 -1.002 -1.391

19
C#CCC(=O)/C=C\CC(=O)O conformer 2, 0.002 eV
C 2.454 2.138 -2.566
C 1.270 1.995 -2.392
C -0.155 1.806 -2.145
C -0.437 1.003 -0.878
O -1.252 1.404 -0.071
C 0.292 -0.271 -0.728
C 0.149 -1.097 0.317
C -0.736 -0.874 1.499
C -0.616 -1.976 2.516
O 0.063 -2.964 2.420
O -1.386 -1.725 3.592
H 3.495 2.273 -2.724
H -0.600 1.266 -2.985
H -0.667 2.761 -2.051
H 0.980 -0.537 -1.520
H 0.720 -2.017 0.332
H -0.527 0.079 1.986
H -1.784 -0.793 1.202
H -1.263 -2.469 4.195

19
C#CCC(=O)/C=C\CC(=O)O conformer 3, 0.006 eV
C -3.499 0.867 1.635
C -2.915 0.016 1.014
C -2.177 -0.985 0.252
C -0.822 -0.475 -0.217
O -0.507 -0.602 -1.391
C 0.058 0.126 0.799
C 1.397 0.166 0.715
C 2.258 -0.358 -0.394
C 2.550 0.744 -1.412
O 3.591 1.338 -1.449
O 1.548 1.014 -2.253
H -4.024 1.613 2.179
H -2.736 -1.299 -0.627
H -2.003 -1.864 0.878
H -0.429 0.510 1.684
H 1.928 0.625 1.539
H 3.216 -0.677 0.005
H 1.773 -1.191 -0.902
H 0.792 0.430 -2.055

19
C#CCC(=O)/C=C\CC(=O)O conformer 4, 0.036 eV
C -3.938 1.361 -0.550
C -3.064 0.576 -0.811
C -2.003 -0.365 -1.129
C -0.756 -0.201 -0.278
O -0.706 0.604 0.636
C 0.366 -1.088 -0.637
C 1.658 -0.812 -0.405
C 2.216 0.414 0.252
C 2.418 0.176 1.748
O 3.491 -0.049 2.233
O 1.302 0.220 2.480
H -4.707 2.055 -0.316
H -1.710 -0.279 -2.178
H -2.349 -1.394 -1.000
H 0.112 -1.994 -1.172
H 2.388 -1.544 -0.727
H 1.551 1.265 0.114
H 3.194 0.639 -0.164
H 0.539 0.415 1.903

## C#CCC(=O)/C=C\CC(C)=O

- 1: C2-C3-C4-O5 -133°; C3-C4-C6-C7 179°; C6-C7-C8-C9 178°; C7-C8-C9-C10 -176° | 0.000
- 2: C2-C3-C4-O5 130°; C3-C4-C6-C7 180°; C6-C7-C8-C9 70°; C7-C8-C9-C10 -158° | 0.008
- 3: C2-C3-C4-O5 -125°; C3-C4-C6-C7 164°; C6-C7-C8-C9 103°; C7-C8-C9-C10 -86° | 0.028
- 4: C2-C3-C4-O5 132°; C3-C4-C6-C7 165°; C6-C7-C8-C9 106°; C7-C8-C9-C10 -91° | 0.033

## C#CCC(=O)/C=C/CC1CC1

- 1: C2-C3-C4-O5 -130°; C3-C4-C6-C7 178°; C6-C7-C8-C9 -3°; C7-C8-C9-C10 153° | 0.000
- 2: C2-C3-C4-O5 115°; C3-C4-C6-C7 -2°; C6-C7-C8-C9 120°; C7-C8-C9-C10 81° | 0.003
- 3: C2-C3-C4-O5 -115°; C3-C4-C6-C7 2°; C6-C7-C8-C9 120°; C7-C8-C9-C10 152° | 0.004
- 4: C2-C3-C4-O5 130°; C3-C4-C6-C7 180°; C6-C7-C8-C9 119°; C7-C8-C9-C10 152° | 0.012
- 5: C2-C3-C4-O5 132°; C3-C4-C6-C7 -176°; C6-C7-C8-C9 -121°; C7-C8-C9-C10 -153° | 0.012

## C#CCC(=O)/C=C/CC=O

- 1: C2-C3-C4-O5 114°; C3-C4-C6-C7 -2°; C6-C7-C8-C9 127°; C7-C8-C9-O10 2° | 0.000
- 2: C2-C3-C4-O5 -117°; C3-C4-C6-C7 2°; C6-C7-C8-C9 132°; C7-C8-C9-O10 4° | 0.020
- 3: C2-C3-C4-O5 133°; C3-C4-C6-C7 178°; C6-C7-C8-C9 126°; C7-C8-C9-O10 0° | 0.032
- 4: C2-C3-C4-O5 135°; C3-C4-C6-C7 -176°; C6-C7-C8-C9 107°; C7-C8-C9-O10 119° | 0.036
- 5: C2-C3-C4-O5 -132°; C3-C4-C6-C7 179°; C6-C7-C8-C9 107°; C7-C8-C9-O10 121° | 0.038

18
C#CCC(=O)/C=C/CC=O conformer 1, 0.000 eV
C -2.160 -2.042 1.331
C -2.219 -0.988 0.751
C -2.285 0.275 0.022
C -1.497 0.232 -1.287
O -2.078 0.306 -2.349
C -0.026 0.125 -1.242
C 0.693 0.095 -0.117
C 2.180 0.005 -0.093
C 2.827 1.081 0.744
O 2.217 1.914 1.366
H -2.118 -2.971 1.843
H -3.315 0.505 -0.241
H -1.903 1.083 0.648
H 0.448 0.090 -2.216
H 0.200 0.135 0.846
H 2.604 0.049 -1.098
H 2.503 -0.953 0.331
H 3.930 1.059 0.763

18
C#CCC(=O)/C=C/CC=O conformer 2, 0.020 eV
C -2.929 0.505 0.190
C -2.200 -0.107 0.927
C -1.298 -0.858 1.795
C -0.349 -1.768 1.017
O -0.398 -2.971 1.171
C 0.647 -1.174 0.103
C 0.816 0.138 -0.087
C 1.854 0.705 -0.996
C 1.321 1.756 -1.938
O 0.191 2.173 -1.920
H -3.566 1.050 -0.462
H -0.711 -0.165 2.401
H -1.863 -1.501 2.466
H 1.264 -1.899 -0.413
H 0.172 0.852 0.411
H 2.344 -0.074 -1.584
H 2.650 1.189 -0.418
H 2.056 2.148 -2.662

18
C#CCC(=O)/C=C/CC=O conformer 3, 0.032 eV
C -1.185 -0.971 -3.206
C -1.759 -0.404 -2.311
C -2.418 0.301 -1.217
C -1.435 0.879 -0.204
O -1.553 2.022 0.180
C -0.380 -0.036 0.297
C 0.551 0.397 1.150
C 1.626 -0.465 1.715
C 3.015 0.089 1.512
O 3.258 1.131 0.958
H -0.688 -1.463 -4.004
H -3.027 1.121 -1.591
H -3.075 -0.390 -0.682
H -0.385 -1.057 -0.062
H 0.530 1.438 1.449
H 1.497 -0.583 2.797
H 1.598 -1.474 1.297
H 3.829 -0.536 1.922

18
C#CCC(=O)/C=C/CC=O conformer 4, 0.036 eV
C -1.100 -3.298 0.470
C -0.393 -2.612 1.164
C 0.449 -1.752 1.989
C 0.342 -0.276 1.617
O 0.227 0.566 2.480
C 0.434 0.059 0.174
C 0.421 1.332 -0.232
C 0.485 1.761 -1.664
C -0.869 2.272 -2.113
O -1.071 3.393 -2.503
H -1.728 -3.910 -0.128
H 1.495 -2.044 1.869
H 0.194 -1.847 3.042
H 0.520 -0.757 -0.532
H 0.325 2.106 0.521
H 0.748 0.910 -2.296
H 1.210 2.560 -1.808
H -1.690 1.535 -2.051

## C#CCC(=O)/C=C\CCC

- 1: C2-C3-C4-O5 133°; C3-C4-C6-C7 169°; C6-C7-C8-C9 91°; C7-C8-C9-C10 179° | 0.000
- 2: C2-C3-C4-O5 131°; C3-C4-C6-C7 171°; C6-C7-C8-C9 109°; C7-C8-C9-C10 -68° | 0.014
- 3: C2-C3-C4-O5 127°; C3-C4-C6-C7 166°; C6-C7-C8-C9 -117°; C7-C8-C9-C10 68° | 0.021
- 4: C2-C3-C4-O5 -129°; C3-C4-C6-C7 166°; C6-C7-C8-C9 88°; C7-C8-C9-C10 60° | 0.024